## Geometry and vibrations (calculated, gas phase, Å, at the energy minimum)

### O=S(=O)(O)Oc1ccccc1, C6H6O4S

Harmonic vibrations (cm^-1): 36, 75, 100, 239, 249, 309, 342, 419, 453, 461, 499, 559, 577, 624, 631, 702, 757, 800, 845, 871, 909, 939, 987, 1008, 1023, 1044, 1094, 1173, 1174, 1180, 1213, 1248, 1322, 1347, 1485, 1491, 1527, 1642, 1647, 3192, 3202, 3211, 3219, 3226, 3795
Zero-point energy: 316.1 kJ/mol
Entropy at 298.15 K (vibrations below 60 cm^-1 counted as 60): 404.3 J/(mol K)
Rotational constants (GHz): 2.554, 0.646, 0.589

17
O=S(=O)(O)Oc1ccccc1
C 0.782 -1.503 -1.801
C 0.569 -1.088 0.564
C 0.489 0.266 0.284
C 0.554 0.764 -1.006
S -1.023 1.743 1.721
O -1.811 0.447 2.155
C 0.719 -1.977 -0.494
H 0.750 0.229 -3.069
H 0.897 -2.197 -2.620
O -0.818 2.520 2.873
O 0.398 1.154 1.369
H 0.789 -3.037 -0.297
C 0.699 -0.138 -2.054
H -2.360 0.167 1.413
H 0.522 -1.424 1.590
O -1.638 2.246 0.547
H 0.482 1.827 -1.175

### OCc1ccccc1, C7H8O

Harmonic vibrations (cm^-1): 32, 154, 267, 302, 393, 410, 479, 601, 627, 710, 754, 820, 863, 928, 988, 992, 1008, 1019, 1047, 1063, 1107, 1173, 1196, 1208, 1240, 1318, 1351, 1379, 1424, 1489, 1515, 1534, 1635, 1656, 3025, 3091, 3173, 3181, 3190, 3199, 3209, 3836
Zero-point energy: 350.4 kJ/mol
Entropy at 298.15 K (vibrations below 60 cm^-1 counted as 60): 349.3 J/(mol K)
Rotational constants (GHz): 4.814, 1.484, 1.190

16
OCc1ccccc1
H -0.191 3.062 1.276
H -2.175 2.102 0.155
H -2.048 -0.140 -0.876
C 1.124 0.101 0.281
C 0.008 -0.447 -0.355
H 1.920 1.773 1.358
H 0.738 -1.771 -1.874
C -1.250 1.545 0.191
C -1.177 0.282 -0.390
C 0.096 -1.807 -0.994
H 0.208 -2.769 0.687
H 2.043 -0.468 0.317
H -0.898 -2.123 -1.321
C 1.051 1.357 0.867
C -0.136 2.084 0.822
O 0.687 -2.780 -0.145

### c1ccccc1, C6H6

Harmonic vibrations (cm^-1): 407, 408, 614, 614, 685, 715, 866, 866, 990, 991, 1009, 1016, 1028, 1060, 1060, 1162, 1195, 1196, 1329, 1386, 1516, 1516, 1642, 1642, 3178, 3187, 3188, 3202, 3203, 3212
Zero-point energy: 263.7 kJ/mol
Entropy at 298.15 K (vibrations below 60 cm^-1 counted as 60): 268.5 J/(mol K)
Rotational constants (GHz): 5.736, 5.733, 2.867

12
c1ccccc1
C -0.497 0.273 -1.271
H 0.053 2.310 -0.878
H 0.879 -0.485 2.259
C -0.029 -1.300 0.493
C -0.526 -1.027 -0.777
C 0.528 1.026 0.776
H 0.937 1.824 1.380
C 0.031 1.300 -0.494
C 0.496 -0.273 1.271
H -0.886 0.486 -2.256
H -0.935 -1.825 -1.380
H -0.052 -2.310 0.877

### C#CCC(=O)c1cccc(C(C)(C)C)c1, C14H16O

Harmonic vibrations (cm^-1): 28, 47, 53, 100, 124, 139, 173, 232, 249, 274, 314, 322, 326, 328, 334, 348, 385, 407, 433, 461, 507, 532, 557, 602, 650, 654, 682, 711, 738, 797, 822, 887, 914, 938, 947, 957, 958, 964, 976, 1008, 1017, 1047, 1055, 1067, 1111, 1149, 1194, 1202, 1246, 1247, 1286, 1305, 1327, 1330, 1355, 1401, 1402, 1431, 1454, 1470, 1488, 1490, 1495, 1510, 1513, 1523, 1530, 1630, 1652, 1745, 2178, 3028, 3029, 3033, 3050, 3104, 3105, 3109, 3111, 3113, 3115, 3120, 3188, 3200, 3210, 3215, 3462
Zero-point energy: 681.4 kJ/mol
Entropy at 298.15 K (vibrations below 60 cm^-1 counted as 60): 508.6 J/(mol K)
Rotational constants (GHz): 0.871, 0.439, 0.331

31
C#CCC(=O)c1cccc(C(C)(C)C)c1
C 1.870 -1.627 -0.716
C -1.747 2.214 -1.464
C -0.225 0.532 -0.369
H -4.233 -1.477 -0.609
H -0.592 -0.223 -1.049
H 2.712 -0.971 -0.938
C 0.735 0.175 0.584
H -0.396 -1.975 1.874
C -2.293 1.145 -2.412
H 1.916 0.936 2.210
H 1.879 -1.256 2.714
C -3.048 0.105 -1.718
H 2.233 -2.656 -0.692
O -2.137 3.356 -1.569
H 3.161 -0.843 1.565
H 0.398 -3.237 0.921
C 0.056 -2.201 0.908
C 2.283 -1.471 1.725
C -3.673 -0.738 -1.127
H -0.674 3.804 0.367
C -0.730 1.826 -0.447
C 1.176 1.166 1.458
C -0.274 2.804 0.440
H -1.464 0.693 -2.962
H 1.038 3.215 2.079
C 1.238 -1.263 0.632
H -0.716 -2.108 0.145
H -2.933 1.661 -3.125
H 1.152 -1.544 -1.531
H 2.611 -2.510 1.717
C 0.677 2.468 1.387

### C#CCC(=O)c1cccc(C(N)=O)c1, C11H9NO2

Harmonic vibrations (cm^-1): 34, 52, 62, 103, 135, 150, 180, 251, 324, 339, 352, 395, 408, 411, 426, 492, 524, 559, 585, 625, 653, 655, 692, 699, 733, 770, 840, 852, 915, 945, 974, 978, 1017, 1019, 1067, 1089, 1116, 1156, 1182, 1202, 1295, 1306, 1333, 1354, 1392, 1455, 1470, 1524, 1628, 1632, 1654, 1750, 1761, 2176, 3050, 3121, 3195, 3205, 3210, 3216, 3461, 3592, 3722
Zero-point energy: 457.4 kJ/mol
Entropy at 298.15 K (vibrations below 60 cm^-1 counted as 60): 473.4 J/(mol K)
Rotational constants (GHz): 1.005, 0.515, 0.362

23
C#CCC(=O)c1cccc(C(N)=O)c1
H -0.952 -0.596 -0.270
C 0.237 -2.871 -0.201
O 1.550 -1.558 2.622
C 0.514 -3.139 -1.343
C -1.422 1.783 -1.571
C 0.606 -0.026 1.094
O -1.803 2.916 -1.795
C -0.321 0.209 0.080
H 0.135 -3.384 1.833
C -0.070 -2.534 1.186
C -0.453 1.480 -0.472
H 0.768 -3.393 -2.342
C 1.262 2.294 1.016
C 1.401 1.023 1.557
H -2.420 0.926 -3.099
H 0.203 3.506 -0.425
C 0.334 2.525 0.007
H -1.128 -2.282 1.280
H 2.115 0.822 2.343
H 1.877 3.105 1.379
C 0.774 -1.372 1.711
H -1.339 -0.143 -2.303
N -1.868 0.709 -2.288

### C#CCC(=O)c1cccc(CN)c1, C11H11NO

Harmonic vibrations (cm^-1): 27, 40, 61, 113, 145, 164, 182, 266, 281, 303, 328, 399, 414, 448, 474, 515, 569, 613, 650, 654, 698, 707, 734, 810, 851, 870, 933, 937, 960, 976, 1000, 1006, 1017, 1066, 1086, 1118, 1175, 1185, 1192, 1232, 1290, 1305, 1316, 1341, 1349, 1421, 1470, 1480, 1513, 1524, 1634, 1652, 1661, 1745, 2179, 3002, 3052, 3058, 3120, 3187, 3189, 3202, 3211, 3466, 3503, 3591
Zero-point energy: 506.4 kJ/mol
Entropy at 298.15 K (vibrations below 60 cm^-1 counted as 60): 465.0 J/(mol K)
Rotational constants (GHz): 1.721, 0.433, 0.372

24
C#CCC(=O)c1cccc(CN)c1
H -0.962 1.011 -1.507
C 1.517 -0.358 1.109
C -0.258 0.646 -0.770
C -2.655 -2.405 2.634
C -2.369 -2.545 1.472
O -2.452 -0.925 -1.474
C 1.754 0.873 0.515
C -2.031 -2.687 0.059
C 0.385 -1.095 0.771
N 2.513 2.906 -1.406
H -2.911 -2.283 3.657
H 2.760 2.264 -2.148
C -1.720 -1.344 -0.603
H -1.171 -3.351 -0.050
H 0.859 3.517 -0.323
H 0.416 2.865 -1.893
C 1.105 2.741 -1.051
C 0.862 1.390 -0.429
H 2.638 1.444 0.765
H -2.867 -3.117 -0.487
H 2.211 -0.747 1.840
H 2.679 3.839 -1.757
C -0.507 -0.594 -0.175
H 0.205 -2.045 1.252